# Electron affinities of radicals (computed, gas phase, 298.15 K, from a machine-learned potential, ±2 kJ/mol)

radical                            anion                               electron affinity (kJ/mol)
COC1CCN[N]1                        COC1CCN[N-]1                        55.3
COC1CCN[C]1C#N                     COC1CCN[C-]1C#N                     113.4
COC1CC[N]C1CO                      COC1CC[N-]C1CO                      129.3
COC1CC[N]C(C(N)=O)C1               COC1CC[N-]C(C(N)=O)C1               145.8
COC1CC[N]C1C#N                     COC1CC[N-]C1C#N                     150.8
COC1CCNC1C[O]                      COC1CCNC1C[O-]                      207.0
COC1CCCc2c([N]C(=O)c3ncsn3)cncc21  COC1CCCc2c([N-]C(=O)c3ncsn3)cncc21  307.1
COC1CCNC(C([NH])=O)C1              COC1CCNC(C([NH-])=O)C1              309.6